**Conformers (calculated, gas phase, atoms numbered as in the SMILES, hydrogens last, ±0.1 kcal/mol)**

CC[C@H](S[C@]1(F)C[C@@H]2CCC[C@H]2O1)C(N)=O:

conformer: shape | energy above the lowest (kcal/mol)
1: C1-C2-C3-S4 -173°; C2-C3-S4-C5 131°; C3-S4-C5-F6 -58°; C2-C3-C14-N15 -155°; C3-C14-N15-H33 -169°; hydrogen bond N15-H···O13 2.08 Å | 0.00
2: C1-C2-C3-S4 -70°; C2-C3-S4-C5 131°; C3-S4-C5-F6 -57°; C2-C3-C14-N15 -161°; C3-C14-N15-H33 -17°; hydrogen bond N15-H···O13 2.06 Å | 0.19
3: C1-C2-C3-S4 -178°; C2-C3-S4-C5 177°; C3-S4-C5-F6 73°; C2-C3-C14-N15 69°; C3-C14-N15-H33 171° | 1.32
4: C1-C2-C3-S4 -54°; C2-C3-S4-C5 -71°; C3-S4-C5-F6 -161°; C2-C3-C14-N15 -175°; C3-C14-N15-H33 -170° | 2.05

CC[C@H](S[C@]1(F)C[C@@H]2CCC[C@@H]2O1)C(N)=O:

1: C1-C2-C3-S4 -174°; C2-C3-S4-C5 131°; C3-S4-C5-F6 -58°; C2-C3-C14-N15 -158°; C3-C14-N15-H33 -20°; hydrogen bond N15-H···O13 2.06 Å | 0.00
2: C1-C2-C3-S4 -70°; C2-C3-S4-C5 130°; C3-S4-C5-F6 -58°; C2-C3-C14-N15 -162°; C3-C14-N15-H33 -18°; hydrogen bond N15-H···O13 2.05 Å | 0.11
3: C1-C2-C3-S4 -174°; C2-C3-S4-C5 129°; C3-S4-C5-F6 -59°; C2-C3-C14-N15 -157°; C3-C14-N15-H33 -19°; hydrogen bond N15-H···O13 2.08 Å | 2.00
4: C1-C2-C3-S4 -69°; C2-C3-S4-C5 126°; C3-S4-C5-F6 54°; C2-C3-C14-N15 -162°; C3-C14-N15-H33 -168° | 2.31
5: C1-C2-C3-S4 -173°; C2-C3-S4-C5 125°; C3-S4-C5-F6 56°; C2-C3-C14-N15 -157°; C3-C14-N15-H33 -20° | 2.31

COc1ccc(/C=C(/C)C(=O)O)cc1:

1: C1-O2-C3-C4 0°; C5-C6-C7-C8 -144°; C7-C8-C10-O11 -140°; C8-C10-O12-H24 179° | 0.00
2: C1-O2-C3-C4 180°; C5-C6-C7-C8 -144°; C7-C8-C10-O11 -137°; C8-C10-O12-H24 179° | 0.00
3: C1-O2-C3-C4 180°; C5-C6-C7-C8 -150°; C7-C8-C10-O11 23°; C8-C10-O12-H24 -178° | 0.45
4: C1-O2-C3-C4 180°; C5-C6-C7-C8 -140°; C7-C8-C10-O11 -147°; C8-C10-O12-H24 -6° | 1.41
5: C1-O2-C3-C4 179°; C5-C6-C7-C8 -43°; C7-C8-C10-O11 148°; C8-C10-O12-H24 6° | 1.65

COc1ccc(/C=C(\C)C(=O)O)cc1:

1: C1-O2-C3-C4 0°; C5-C6-C7-C8 152°; C7-C8-C10-O11 179°; C8-C10-O12-H24 -180° | 0.00
2: C1-O2-C3-C4 1°; C5-C6-C7-C8 -149°; C7-C8-C10-O11 -2°; C8-C10-O12-H24 -179° | 0.55
3: C1-O2-C3-C4 1°; C5-C6-C7-C8 -34°; C7-C8-C10-O11 152°; C8-C10-O12-H24 -9° | 5.47
4: C1-O2-C3-C4 0°; C5-C6-C7-C8 -148°; C7-C8-C10-O11 -150°; C8-C10-O12-H24 9° | 5.48

NC(=O)CSSCc1cccs1:

1: H13-N1-C2-O3 -168°; N1-C2-C4-S5 -32°; C2-C4-S5-S6 -61°; C4-S5-S6-C7 -89°; S5-S6-C7-C8 58° | 0.00
2: H13-N1-C2-O3 166°; N1-C2-C4-S5 78°; C2-C4-S5-S6 -76°; C4-S5-S6-C7 -88°; S5-S6-C7-C8 60° | 0.10
3: H13-N1-C2-O3 -161°; N1-C2-C4-S5 -97°; C2-C4-S5-S6 74°; C4-S5-S6-C7 -108°; S5-S6-C7-C8 77° | 0.59
4: H13-N1-C2-O3 -169°; N1-C2-C4-S5 -115°; C2-C4-S5-S6 165°; C4-S5-S6-C7 -91°; S5-S6-C7-C8 59° | 1.67
5: H13-N1-C2-O3 -10°; N1-C2-C4-S5 -37°; C2-C4-S5-S6 -59°; C4-S5-S6-C7 -81°; S5-S6-C7-C8 -53° | 1.88

O[C@H](CCl)CCF:

1: H8-O1-C2-C3 -60°; O1-C2-C3-Cl4 62°; O1-C2-C5-C6 -64°; C2-C5-C6-F7 -65° | 0.00
2: H8-O1-C2-C3 -54°; O1-C2-C3-Cl4 63°; O1-C2-C5-C6 61°; C2-C5-C6-F7 74° | 0.35
3: H8-O1-C2-C3 167°; O1-C2-C3-Cl4 170°; O1-C2-C5-C6 -73°; C2-C5-C6-F7 59° | 0.74
4: H8-O1-C2-C3 -54°; O1-C2-C3-Cl4 61°; O1-C2-C5-C6 -59°; C2-C5-C6-F7 -176° | 0.76
5: H8-O1-C2-C3 -57°; O1-C2-C3-Cl4 60°; O1-C2-C5-C6 180°; C2-C5-C6-F7 56° | 1.62

15
O[C@H](CCl)CCF conformer 1, 0.00 kcal/mol
O 0.7915 -0.4731 -1.3307
C 0.5573 -0.1411 0.0246
C 0.9050 -1.2977 0.9379
Cl 2.6409 -1.7020 0.7920
C -0.9168 0.1982 0.1458
C -1.2867 1.4228 -0.6541
F -0.6315 2.5317 -0.1272
H 1.7236 -0.6893 -1.4225
H 1.1556 0.7282 0.3127
H 0.7248 -1.0478 1.9796
H 0.3497 -2.1900 0.6608
H -1.1735 0.3651 1.1929
H -1.5045 -0.6471 -0.2191
H -0.9799 1.3218 -1.6924
H -2.3558 1.6203 -0.6001

15
O[C@H](CCl)CCF conformer 2, 0.35 kcal/mol
O -0.9992 -0.9681 1.0426
C -0.6642 0.2863 0.4793
C -1.1183 0.3725 -0.9651
Cl -2.9065 0.2621 -1.0292
C 0.8398 0.4535 0.6373
C 1.6702 -0.5947 -0.0619
F 1.6623 -0.3692 -1.4396
H -1.9419 -1.1043 0.9079
H -1.1583 1.0901 1.0348
H -0.7300 -0.4481 -1.5571
H -0.8405 1.3206 -1.4158
H 1.1426 1.4421 0.2896
H 1.0595 0.3984 1.7046
H 1.2763 -1.5938 0.1105
H 2.7080 -0.5474 0.2621

15
O[C@H](CCl)CCF conformer 3, 0.74 kcal/mol
O -1.3230 0.5947 -1.0075
C -0.0411 0.5769 -0.4031
C 0.9189 0.7284 -1.5667
Cl 2.5841 1.0042 -0.9948
C 0.2026 -0.7013 0.3847
C -0.5668 -0.7544 1.6791
F -1.9426 -0.6625 1.4266
H -1.9596 0.2924 -0.3546
H 0.0812 1.4414 0.2604
H 0.6336 1.5849 -2.1683
H 0.9236 -0.1661 -2.1831
H -0.0576 -1.5563 -0.2424
H 1.2638 -0.7748 0.6315
H -0.4045 -1.6900 2.2095
H -0.3128 0.0825 2.3287

15
O[C@H](CCl)CCF conformer 4, 0.76 kcal/mol
O 0.5348 0.1318 -1.5097
C -0.3896 0.1415 -0.4390
C -1.0330 1.5038 -0.2827
Cl -1.9246 1.9403 -1.7703
C 0.3730 -0.2226 0.8205
C 1.0292 -1.5779 0.6977
F 1.6250 -1.9046 1.9092
H 0.0737 0.4395 -2.2959
H -1.1797 -0.5973 -0.6178
H -0.2779 2.2702 -0.1315
H -1.7504 1.5126 0.5326
H 1.1361 0.5323 1.0134
H -0.3132 -0.2386 1.6684
H 1.8006 -1.5784 -0.0671
H 0.2958 -2.3527 0.4721